Computed positions (Å) and forces (eV/Å, ±0.009), distorted molecules. Atoms in the order of the SMILES, hydrogens last

# CP(C)(=O)CCCO

Energy above the relaxed shape: 0.997 eV

atom x y z Fx Fy Fz
C1 -1.712 1.701 1.090 -0.037 -0.063 -0.024
P2 -0.264 0.924 0.360 0.186 0.033 -0.023
C3 0.815 0.516 1.739 -0.006 -0.013 -0.017
O4 0.386 1.781 -0.666 -0.016 -0.019 -0.001
C5 -0.876 -0.650 -0.285 -1.428 1.000 -0.783
C6 0.052 -1.595 -0.925 4.598 -1.977 6.071
C7 1.096 -1.163 -1.868 -0.220 0.797 -1.895
O8 2.073 -0.252 -1.416 -0.274 -0.227 0.269
H9 -2.443 1.894 0.307 0.003 -0.003 0.007
H10 -2.160 1.074 1.859 -0.002 0.006 0.001
H11 -1.414 2.653 1.528 0.024 -0.026 -0.013
H12 1.109 1.436 2.240 -0.008 0.015 0.001
H13 1.705 0.029 1.344 -0.011 -0.008 -0.003
H14 0.320 -0.143 2.452 0.001 -0.008 0.002
H15 -1.538 -0.385 -1.114 -0.570 0.570 0.231
H16 -1.502 -1.101 0.491 0.164 -0.170 -0.111
H17 -0.350 -2.546 -1.116 -0.976 -0.944 -0.922
H18 0.799 -1.977 0.081 -1.741 0.770 -2.327
H19 1.635 -2.016 -2.278 -0.146 -0.044 0.154
H20 0.500 -0.729 -2.678 0.462 0.280 -0.625
H21 1.645 0.615 -1.314 -0.002 0.030 0.007

Bond to hydrogen, length, relaxed length, force on H away from its neighbour:
C1–H9 1.088 1.088 -0.008
C1–H10 1.089 1.089 -0.002
C1–H11 1.089 1.089 -0.021
C3–H12 1.088 1.088 0.011
C3–H13 1.089 1.089 -0.004
C3–H14 1.090 1.090 0.006
C5–H15 1.093 1.093 0.308
C5–H16 1.094 1.094 -0.102
C6–H17 1.050 1.092 1.396
C6–H18 1.310 1.092 -3.004
C7–H19 1.089 1.089 -0.096
C7–H20 1.095 1.095 0.322
O8–H21 0.972 0.972 0.028

# CC(=O)C[C@@H](O)/C=C\CN

Energy above the relaxed shape: 4.327 eV

atom x y z Fx Fy Fz
C1 -1.888 -1.603 -2.413 -2.836 -5.434 -0.259
C2 -1.599 -1.888 -0.925 2.209 -1.122 -3.462
O3 -1.117 -2.975 -0.666 -0.621 0.405 1.162
C4 -1.641 -0.709 -0.044 -2.547 0.240 0.204
C5 -0.344 -0.150 0.210 5.988 2.652 -0.053
O6 0.265 0.339 -1.115 0.847 -0.088 2.583
C7 -0.247 1.084 1.182 -3.909 0.699 1.438
C8 0.802 1.561 1.986 -7.702 -0.378 -3.211
C9 2.005 1.033 1.678 9.537 -3.772 0.029
N10 2.642 1.322 0.152 -8.012 5.459 2.982
H11 -1.360 -0.870 -2.841 1.841 3.371 -0.884
H12 -1.492 -2.587 -3.151 -1.702 2.493 2.463
H13 -3.030 -1.399 -2.484 1.860 -0.420 -0.391
H14 -2.245 0.064 -0.600 0.210 -0.606 1.146
H15 -2.050 -1.074 0.904 -0.407 0.555 -0.005
H16 0.459 -0.846 0.619 -1.413 0.109 -0.495
H17 1.187 0.677 -0.771 -1.789 -0.587 -1.107
H18 -1.397 1.566 1.369 3.287 -1.081 -0.456
H19 0.440 2.366 2.594 1.020 0.383 0.498
H20 2.168 -0.162 1.677 -1.063 2.535 0.223
H21 2.779 1.368 2.505 -0.985 -0.521 -1.824
H22 2.605 2.449 0.225 0.293 -3.263 -0.819
H23 3.530 1.108 0.119 5.893 -1.627 0.238

Bond to hydrogen, length, relaxed length, force on H away from its neighbour:
C1–H11 1.000 1.090 3.823
C1–H12 1.292 1.085 -3.827
C1–H13 1.162 1.091 -1.877
C4–H14 1.128 1.091 -1.093
C4–H15 1.095 1.089 -0.037
C5–H16 1.139 1.096 -1.241
O6–H17 1.041 0.973 -2.142
C7–H18 1.261 1.084 -3.479
C8–H19 1.072 1.083 0.226
C9–H20 1.206 1.091 -2.656
C9–H21 1.181 1.092 -2.070
N10–H22 1.130 1.014 -3.317
N10–H23 0.914 1.011 6.098